Conformers (calculated, gas phase, atoms numbered as in the SMILES, hydrogens last, from a machine-learned potential, ±0.1 kcal/mol)

CS[C@H]1CC[C@H](N(C)C)SC[C@@H](SC)C1:

| conformer | shape | energy above the lowest (kcal/mol) |
| --- | --- | --- |
| 1 | C1-S2-C3-C4 170°; C5-C6-N7-C8 170°; C11-C12-S13-C14 -67° | 0.00 |
| 2 | C1-S2-C3-C4 -88°; C5-C6-N7-C8 -68°; C11-C12-S13-C14 68° | 0.10 |
| 3 | C1-S2-C3-C4 169°; C5-C6-N7-C8 -73°; C11-C12-S13-C14 -171° | 0.43 |
| 4 | C1-S2-C3-C4 168°; C5-C6-N7-C8 -72°; C11-C12-S13-C14 65° | 0.55 |
| 5 | C1-S2-C3-C4 67°; C5-C6-N7-C8 -72°; C11-C12-S13-C14 64° | 0.73 |

CS[C@H]1CC[C@@H](N(C)C)SC[C@H](SC)C1:

| conformer | shape | energy above the lowest (kcal/mol) |
| --- | --- | --- |
| 1 | C1-S2-C3-C4 58°; C5-C6-N7-C8 72°; C11-C12-S13-C14 69° | 0.00 |
| 2 | C1-S2-C3-C4 163°; C5-C6-N7-C8 72°; C11-C12-S13-C14 70° | 0.08 |
| 3 | C1-S2-C3-C4 65°; C5-C6-N7-C8 73°; C11-C12-S13-C14 168° | 0.14 |
| 4 | C1-S2-C3-C4 -69°; C5-C6-N7-C8 70°; C11-C12-S13-C14 69° | 0.99 |
| 5 | C1-S2-C3-C4 178°; C5-C6-N7-C8 -168°; C11-C12-S13-C14 73° | 1.28 |

CS[C@H]1CC[C@H](N(C)CC(N)=O)C1:

| conformer | shape | energy above the lowest (kcal/mol) |
| --- | --- | --- |
| 1 | C1-S2-C3-C4 65°; C5-C6-N7-C8 55°; C6-N7-C9-C10 161°; N7-C9-C10-N11 -28°; C9-C10-N11-H28 9° | 0.00 |
| 2 | C1-S2-C3-C4 174°; C5-C6-N7-C8 62°; C6-N7-C9-C10 90°; N7-C9-C10-N11 31°; C9-C10-N11-H28 -16° | 0.32 |
| 3 | C1-S2-C3-C4 171°; C5-C6-N7-C8 -180°; C6-N7-C9-C10 -91°; N7-C9-C10-N11 -29°; C9-C10-N11-H28 178° | 0.55 |
| 4 | C1-S2-C3-C4 -64°; C5-C6-N7-C8 59°; C6-N7-C9-C10 162°; N7-C9-C10-N11 -29°; C9-C10-N11-H28 8° | 0.64 |
| 5 | C1-S2-C3-C4 -66°; C5-C6-N7-C8 -175°; C6-N7-C9-C10 -161°; N7-C9-C10-N11 27°; C9-C10-N11-H28 -180° | 0.75 |

CS[C@H]1CC[C@@H](N(C)CC(N)=O)C1:

| conformer | shape | energy above the lowest (kcal/mol) |
| --- | --- | --- |
| 1 | C1-S2-C3-C4 66°; C5-C6-N7-C8 174°; C6-N7-C9-C10 161°; N7-C9-C10-N11 -28°; C9-C10-N11-H28 8° | 0.00 |
| 2 | C1-S2-C3-C4 175°; C5-C6-N7-C8 174°; C6-N7-C9-C10 161°; N7-C9-C10-N11 -27°; C9-C10-N11-H28 180° | 0.06 |
| 3 | C1-S2-C3-C4 176°; C5-C6-N7-C8 -60°; C6-N7-C9-C10 -89°; N7-C9-C10-N11 -31°; C9-C10-N11-H28 176° | 0.35 |
| 4 | C1-S2-C3-C4 -58°; C5-C6-N7-C8 174°; C6-N7-C9-C10 161°; N7-C9-C10-N11 -27°; C9-C10-N11-H28 -180° | 0.86 |
| 5 | C1-S2-C3-C4 -65°; C5-C6-N7-C8 -61°; C6-N7-C9-C10 -91°; N7-C9-C10-N11 -29°; C9-C10-N11-H28 178° | 1.47 |

CS[C@H]1CC[C@@H](N(C)N)[C@]1(C(C)=O)[N+](=O)[O-]:

| conformer | shape | energy above the lowest (kcal/mol) |
| --- | --- | --- |
| 1 | C1-S2-C3-C4 145°; C5-C6-N7-C8 -58°; C6-N7-N9-H29 75°; C6-C10-C11-C12 -95°; C6-C10-N14-O15 -37° | 0.00 |
| 2 | C1-S2-C3-C4 -43°; C5-C6-N7-C8 -58°; C6-N7-N9-H29 74°; C6-C10-C11-C12 -96°; C6-C10-N14-O15 149° | 1.78 |
| 3 | C1-S2-C3-C4 145°; C5-C6-N7-C8 -168°; C6-N7-N9-H29 -44°; C6-C10-C11-C12 -92°; C6-C10-N14-O15 149° | 3.62 |
| 4 | C1-S2-C3-C4 81°; C5-C6-N7-C8 -167°; C6-N7-N9-H29 -146°; C6-C10-C11-C12 -165°; C6-C10-N14-O15 74°; hydrogen bond N9-H···O13 2.08 Å | 4.16 |

CS[C@H]1CC[C@@H](N(C)c2ccccn2)OC1:

| conformer | shape | energy above the lowest (kcal/mol) |
| --- | --- | --- |
| 1 | C1-S2-C3-C4 75°; C5-C6-N7-C8 70°; C6-N7-C9-C10 -151° | 0.00 |
| 2 | C1-S2-C3-C4 -53°; C5-C6-N7-C8 69°; C6-N7-C9-C10 -161° | 0.35 |
| 3 | C1-S2-C3-C4 176°; C5-C6-N7-C8 68°; C6-N7-C9-C10 -163° | 0.57 |
| 4 | C1-S2-C3-C4 -82°; C5-C6-N7-C8 -97°; C6-N7-C9-C10 39°; S2 on C3 axial; N7 on C6 equatorial | 0.85 |
| 5 | C1-S2-C3-C4 61°; C5-C6-N7-C8 80°; C6-N7-C9-C10 174° | 1.74 |